# Heats of reaction (calculated, gas phase, 298.15 K, ±0.02 to 0.06 eV)

reaction	type	heat of reaction (eV)
O=CC1CCCC(SC(C(=O)Nc2cnccn2)n2ccnc2)S1 + nitric acid, O[N+](=O)[O-] = O=CC1CCCC(SC(C(=O)Nc2nccnc2[N+](=O)[O-])n2ccnc2)S1 + water, O	nitration of the aromatic ring with nitric acid	-0.759
O=CC1CCCC(SC(C(=O)Nc2cnccn2)n2ccnc2)S1 + water, O = Nc1cnccn1 + O=CC1CCCC(SC(C(=O)O)n2ccnc2)S1	hydrolysis of the C(=O)-N bond	0.265
O=CC1CCCC(SC(C(=O)Nc2cnccn2)n2ccnc2)S1 + nitric acid, O[N+](=O)[O-] = O=CC1CCCC(SC(C(=O)Nc2cnccn2)n2cncc2[N+](=O)[O-])S1 + water, O	nitration of the aromatic ring with nitric acid	-0.898
O=CC1CCCC(SC(C(=O)Nc2cnccn2)n2ccnc2)S1 + hydrogen peroxide, OO = O=CC1CCCC(S(=O)C(C(=O)Nc2cnccn2)n2ccnc2)S1 + water, O	oxidation of the sulfur atom with hydrogen peroxide	-2.145
O=CC1CCCC(SC(C(=O)Nc2cnccn2)n2ccnc2)S1 + hydrogen peroxide, OO = O=C(O)C1CCCC(SC(C(=O)Nc2cnccn2)n2ccnc2)S1 + water, O	oxidation of the C(=O)-H group with hydrogen peroxide	-3.593
O=CC1CCCC(SC(C(=O)Nc2cnccn2)n2ccnc2)S1 + hydrogen, [H][H] = O=C(Nc1cnccn1)C(SC1CCCC(CO)S1)n1ccnc1	hydrogenation of the C=O bond	-0.590
O=CC1CCCC(SC(C(=O)Nc2cnccn2)n2ccnc2)S1 + hydrogen peroxide, OO = O=CC1CCCC(SC(C(=O)Nc2cnccn2)n2ccnc2)S1=O + water, O	oxidation of the sulfur atom with hydrogen peroxide	-2.109
O=CC1CCCC(SC(C(=O)Nc2cnccn2)n2ccnc2)S1 + methanol, CO = COC(O)C1CCCC(SC(C(=O)Nc2cnccn2)n2ccnc2)S1	addition of methanol to the carbonyl group	-0.336
O=CC1CCCCC1C(=O)Cc1cc(C(F)F)cc2nccnc12 + chlorine, ClCl = O=CC1C(Cl)CCCC1C(=O)Cc1cc(C(F)F)cc2nccnc12 + hydrogen chloride, Cl	chlorination of a saturated carbon	-1.276
O=CC1CCCCC1C(=O)Cc1cc(C(F)F)cc2nccnc12 + hydroxylamine, NO = O=CC1CCCCC1C(Cc1cc(C(F)F)cc2nccnc12)=NO + water, O	oxime formation	-0.309
O=CC1CCCCC1C(=O)Cc1cc(C(F)F)cc2nccnc12 + hydrogen peroxide, OO = O=C(O)C1CCCCC1C(=O)Cc1cc(C(F)F)cc2nccnc12 + water, O	oxidation of the C(=O)-H group with hydrogen peroxide	-3.769
O=CC1CCCCC1C(=O)Cc1cc(C(F)F)cc2nccnc12 + methanol, CO = COC(O)C1CCCCC1C(=O)Cc1cc(C(F)F)cc2nccnc12	addition of methanol to the carbonyl group	-0.475
O=CC1CCCCC1C(=O)Cc1cc(C(F)F)cc2nccnc12 + hydroxylamine, NO = O=C(Cc1cc(C(F)F)cc2nccnc12)C1CCCCC1C=NO + water, O	oxime formation	-0.456
O=CC1CCCCC1C(=O)Cc1cc(C(F)F)cc2nccnc12 + methylamine, CN = CN=CC1CCCCC1C(=O)Cc1cc(C(F)F)cc2nccnc12 + water, O	imine formation with methylamine	-0.071
O=CC1CCCCC1C(=O)Cc1cc(C(F)F)cc2nccnc12 + hydrogen, [H][H] = O=C(Cc1cc(C(F)F)cc2nccnc12)C1CCCCC1CO	hydrogenation of the C=O bond	-0.614
O=CC1CCCCC1C(=O)Cc1cc(C(F)F)cc2nccnc12 + hydrogen, [H][H] = O=CC1CCCCC1C(O)Cc1cc(C(F)F)cc2nccnc12	hydrogenation of the C=O bond	-0.425
O=CC1CCCCCC(OC(F)(F)F)C1 + hydrogen cyanide, C#N = N#CC(O)C1CCCCCC(OC(F)(F)F)C1	addition of hydrogen cyanide to the carbonyl group	-0.591
O=CC1CCCCCC(OC(F)(F)F)C1 + methane, C = formaldehyde, C=O + CC1CCCCCC(OC(F)(F)F)C1	exchange of groups with methane	0.490
O=CC1CCCCCC(OC(F)(F)F)C1 + methanol, CO = COC(O)C1CCCCCC(OC(F)(F)F)C1	addition of methanol to the carbonyl group	-0.508
O=CC1CCCCCC(OC(F)(F)F)C1 + chlorine, ClCl = O=CC1CCC(Cl)CCC(OC(F)(F)F)C1 + hydrogen chloride, Cl	chlorination of a saturated carbon	-1.324
O=CC1CCCCCC(OC(F)(F)F)C1 + chlorine, ClCl = O=CC1(Cl)CCCCCC(OC(F)(F)F)C1 + hydrogen chloride, Cl	chlorination of a saturated carbon	-1.329
O=CC1CCCCCC(OC(F)(F)F)C1 + hydroxylamine, NO = ON=CC1CCCCCC(OC(F)(F)F)C1 + water, O	oxime formation	-0.563
O=CC1CCCCCC(OC(F)(F)F)C1 + methylamine, CN = CN=CC1CCCCCC(OC(F)(F)F)C1 + water, O	imine formation with methylamine	-0.167
O=CC1CCCCCC(OC(F)(F)F)C1 + water, O = OC(O)C1CCCCCC(OC(F)(F)F)C1	hydration of the carbonyl group	-0.299
O=CC1CCCCOC1 + hydrogen peroxide, OO = O=C(O)C1CCCCOC1 + water, O	oxidation of the C(=O)-H group with hydrogen peroxide	-3.858
O=CC1CCCCOC1 + hydrogen, [H][H] = OCC1CCCCOC1	hydrogenation of the C=O bond	-0.804
O=CC1CCCCOC1 + water, O = OC(O)C1CCCCOC1	hydration of the carbonyl group	-0.319
O=CC1CCCCOC1 + hydrogen cyanide, C#N = N#CC(O)C1CCCCOC1	addition of hydrogen cyanide to the carbonyl group	-0.663
O=CC1CCCCOC1 + chlorine, ClCl = O=CC1CCCC(Cl)OC1 + hydrogen chloride, Cl	chlorination of a saturated carbon	-1.515
O=CC1CCCCOC1 + methanol, CO = COC(O)C1CCCCOC1	addition of methanol to the carbonyl group	-0.603
O=CC1CCCCOC1 + methane, C = formaldehyde, C=O + CC1CCCCOC1	exchange of groups with methane	0.430
O=CC1CCCCOC1 + methylamine, CN = CN=CC1CCCCOC1 + water, O	imine formation with methylamine	-0.213
O=CC1CCCCS1 + hydrogen peroxide, OO = O=CC1CCCCS1=O + water, O	oxidation of the sulfur atom with hydrogen peroxide	-2.165
O=CC1CCCCS1 + hydrogen, [H][H] = OCC1CCCCS1	hydrogenation of the C=O bond	-0.766
O=CC1CCCCS1 + water, O = OC(O)C1CCCCS1	hydration of the carbonyl group	-0.277
O=CC1CCCCS1 + hydrogen peroxide, OO = O=C(O)C1CCCCS1 + water, O	oxidation of the C(=O)-H group with hydrogen peroxide	-3.709
O=CC1CCCCS1 + methane, C = formaldehyde, C=O + CC1CCCCS1	exchange of groups with methane	0.431
O=CC1CCCCS1 + hydrogen cyanide, C#N = N#CC(O)C1CCCCS1	addition of hydrogen cyanide to the carbonyl group	-0.546
O=CC1CCCCS1 + methylamine, CN = CN=CC1CCCCS1 + water, O	imine formation with methylamine	-0.182
O=CC1CCCCS1 + methanol, CO = COC(O)C1CCCCS1	addition of methanol to the carbonyl group	-0.492
O=CC1CCCS1 + hydrogen peroxide, OO = O=C(O)C1CCCS1 + water, O	oxidation of the C(=O)-H group with hydrogen peroxide	-3.785
O=CC1CCCS1 + hydroxylamine, NO = ON=CC1CCCS1 + water, O	oxime formation	-0.541
O=CC1CCCS1 + hydrogen cyanide, C#N = N#CC(O)C1CCCS1	addition of hydrogen cyanide to the carbonyl group	-0.618
O=CC1CCCS1 + hydrogen peroxide, OO = O=CC1CCCS1=O + water, O	oxidation of the sulfur atom with hydrogen peroxide	-2.149
O=CC1CCCS1 + hydrogen, [H][H] = OCC1CCCS1	hydrogenation of the C=O bond	-0.804
O=CC1CCCS1 + methylamine, CN = CN=CC1CCCS1 + water, O	imine formation with methylamine	-0.211
O=CC1CCCS1 + water, O = OC(O)C1CCCS1	hydration of the carbonyl group	-0.387
O=CC1CCCS1 + chlorine, ClCl = O=CC1CCC(Cl)S1 + hydrogen chloride, Cl	chlorination of a saturated carbon	-1.276
O=CC1CCCSCC1 + chlorine, ClCl = O=CC1CCCSC(Cl)C1 + hydrogen chloride, Cl	chlorination of a saturated carbon	-1.230
O=CC1CCCSCC1 + hydrogen cyanide, C#N = N#CC(O)C1CCCSCC1	addition of hydrogen cyanide to the carbonyl group	-0.565
O=CC1CCCSCC1 + methylamine, CN = CN=CC1CCCSCC1 + water, O	imine formation with methylamine	-0.177
O=CC1CCCSCC1 + water, O = OC(O)C1CCCSCC1	hydration of the carbonyl group	-0.282
O=CC1CCCSCC1 + methanol, CO = COC(O)C1CCCSCC1	addition of methanol to the carbonyl group	-0.495
O=CC1CCCSCC1 + hydrogen peroxide, OO = O=C(O)C1CCCSCC1 + water, O	oxidation of the C(=O)-H group with hydrogen peroxide	-3.795
O=CC1CCCSCC1 + methane, C = formaldehyde, C=O + CC1CCCSCC1	exchange of groups with methane	0.479
O=CC1CCCSCC1 + hydrogen, [H][H] = OCC1CCCSCC1	hydrogenation of the C=O bond	-0.720
O=CC1CCNCNC1 + chlorine, ClCl = O=CC1(Cl)CCNCNC1 + hydrogen chloride, Cl	chlorination of a saturated carbon	-1.419
O=CC1CCNCNC1 + chlorine, ClCl = O=CC1CCNC(Cl)NC1 + hydrogen chloride, Cl	chlorination of a saturated carbon	-1.583
O=CC1CCNCNC1 + hydrogen cyanide, C#N = N#CC(O)C1CCNCNC1	addition of hydrogen cyanide to the carbonyl group	-0.591
O=CC1CCNCNC1 + hydrogen, [H][H] = OCC1CCNCNC1	hydrogenation of the C=O bond	-0.852
O=CC1CCNCNC1 + water, O = OC(O)C1CCNCNC1	hydration of the carbonyl group	-0.347
O=CC1CCNCNC1 + methylamine, CN = CN=CC1CCNCNC1 + water, O	imine formation with methylamine	-0.228
O=CC1CCNCNC1 + methanol, CO = COC(O)C1CCNCNC1	addition of methanol to the carbonyl group	-0.499
O=CC1CCNCNC1 + methane, C = formaldehyde, C=O + CC1CCNCNC1	exchange of groups with methane	0.458
O=CC1CCS1 + hydrogen peroxide, OO = O=C(O)C1CCS1 + water, O	oxidation of the C(=O)-H group with hydrogen peroxide	-3.785
O=CC1CCS1 + hydroxylamine, NO = ON=CC1CCS1 + water, O	oxime formation	-0.533
O=CC1CCS1 + water, O = OC(O)C1CCS1	hydration of the carbonyl group	-0.410
O=CC1CCS1 + methanol, CO = COC(O)C1CCS1	addition of methanol to the carbonyl group	-0.614
O=CC1CCS1 + chlorine, ClCl = O=CC1SCC1Cl + hydrogen chloride, Cl	chlorination of a saturated carbon	-1.274
O=CC1CCS1 + hydrogen cyanide, C#N = N#CC(O)C1CCS1	addition of hydrogen cyanide to the carbonyl group	-0.641
O=CC1CCS1 + methylamine, CN = CN=CC1CCS1 + water, O	imine formation with methylamine	-0.227
O=CC1CCS1 + chlorine, ClCl = O=CC1(Cl)CCS1 + hydrogen chloride, Cl	chlorination of a saturated carbon	-1.316
O=CC1CNC(F)O1 + chlorine, ClCl = O=CC1OC(F)NC1Cl + hydrogen chloride, Cl	chlorination of a saturated carbon	-1.319
O=CC1CNC(F)O1 + methane, C = formaldehyde, C=O + CC1CNC(F)O1	exchange of groups with methane	0.304
O=CC1CNC(F)O1 + methylamine, CN = CN=CC1CNC(F)O1 + water, O	imine formation with methylamine	-0.216
O=CC1CNC(F)O1 + water, O = OC(O)C1CNC(F)O1	hydration of the carbonyl group	-0.440
O=CC1CNC(F)O1 + methanol, CO = COC(O)C1CNC(F)O1	addition of methanol to the carbonyl group	-0.646
O=CC1CNC(F)O1 + hydroxylamine, NO = ON=CC1CNC(F)O1 + water, O	oxime formation	-0.588
O=CC1CNC(F)O1 + hydrogen, [H][H] = OCC1CNC(F)O1	hydrogenation of the C=O bond	-0.887
O=CC1CNC(F)O1 + hydrogen cyanide, C#N = N#CC(O)C1CNC(F)O1	addition of hydrogen cyanide to the carbonyl group	-0.663
O=CC1CNCN1 + hydrogen, [H][H] = OCC1CNCN1	hydrogenation of the C=O bond	-0.808
O=CC1CNCN1 + water, O = OC(O)C1CNCN1	hydration of the carbonyl group	-0.426
O=CC1CNCN1 + methane, C = formaldehyde, C=O + CC1CNCN1	exchange of groups with methane	0.495
O=CC1CNCN1 + methanol, CO = COC(O)C1CNCN1	addition of methanol to the carbonyl group	-0.574
O=CC1CNCN1 + chlorine, ClCl = O=CC1CNC(Cl)N1 + hydrogen chloride, Cl	chlorination of a saturated carbon	-1.563
O=CC1CNCN1 + methylamine, CN = CN=CC1CNCN1 + water, O	imine formation with methylamine	-0.162
O=CC1CNCN1 + hydrogen peroxide, OO = O=C(O)C1CNCN1 + water, O	oxidation of the C(=O)-H group with hydrogen peroxide	-3.824
O=CC1CNCN1 + hydrogen cyanide, C#N = N#CC(O)C1CNCN1	addition of hydrogen cyanide to the carbonyl group	-0.699